Isomers (calculated, gas phase, 298.15 K)

C12H13N (±0.02 eV)

isomer: ΔH relative to the lowest isomer listed (eV)
CCc1cccc2ccc(N)cc12: 0.000
CCc1ccc2cccc(N)c2c1: 0.000
Cc1cccc2ccc(CN)cc12: 0.197
Cc1ccc2cccc(CN)c2c1: 0.214
CCc1ccc(-c2ccccc2)[nH]1: 0.453
CN(C)c1ccc2ccccc2c1: 0.670
C=Cc1ccc2c(CC)c[nH]c2c1: 0.792
Cc1c[nH]c2cc(C3CC3)ccc12: 1.110

C3H7N5 (±0.016 eV)

Cc1nnn(CN)n1: 0.000
C[C@H](N)c1nn[nH]n1: 0.140
NCNc1c[nH]nn1: 0.190

C5H7NO3 (±0.008 eV)

COC(=O)/C=N\C(C)=O: 0.000
COC(=O)/C=N/C(C)=O: 0.038

C13H28N2O2Si (±0.03 eV)

CC(=O)N[C@H]1CC[C@@H]([Si](C)(C)C)N[C@@H](CCO)C1: 0.000
CN([C@H]1NC[C@@H](O)CO1)C1([Si](C)(C)C)CCCC1: 1.323